**Conformers, calculated (gas phase, atoms numbered as in the SMILES, hydrogens last, machine-learned potential, ±0.4 kJ/mol)**

C=C[C@@H](C)CCSC

conformer: shape | energy above the lowest (kJ/mol)
1: C1-C2-C3-C4 122°; C2-C3-C5-C6 61°; C3-C5-C6-S7 66°; C5-C6-S7-C8 -179° | 0.00
2: C1-C2-C3-C4 118°; C2-C3-C5-C6 62°; C3-C5-C6-S7 178°; C5-C6-S7-C8 -72° | 1.00
3: C1-C2-C3-C4 118°; C2-C3-C5-C6 62°; C3-C5-C6-S7 176°; C5-C6-S7-C8 179° | 1.31
4: C1-C2-C3-C4 121°; C2-C3-C5-C6 179°; C3-C5-C6-S7 -54°; C5-C6-S7-C8 -60° | 2.04
5: C1-C2-C3-C4 120°; C2-C3-C5-C6 -179°; C3-C5-C6-S7 -58°; C5-C6-S7-C8 -178° | 3.48

O=C(N[C@@H]1CS[C@@H]2CCCC[C@H]12)n1cncn1

1: O1-C2-N3-C4 3°; C2-N3-C4-C5 -150°; O1-C2-N13-C14 2°; S6 on C7 axial; C4 on C12 equatorial | 0.00
2: O1-C2-N3-C4 3°; C2-N3-C4-C5 -144°; O1-C2-N13-C14 2° | 10.84
3: O1-C2-N3-C4 -2°; C2-N3-C4-C5 43°; O1-C2-N13-C14 0°; S6 on C7 axial; C4 on C12 equatorial; hydrogen bond N3-H···N17 2.15 Å | 11.98
4: O1-C2-N3-C4 5°; C2-N3-C4-C5 -158°; O1-C2-N13-C14 1° | 19.04

FC(F)(F)O[C@@H]1CCCCC[C@@H]1/C=C\c1nnsn1

1: F1-C2-O5-C6 -61°; C2-O5-C6-C7 -100°; C11-C12-C13-C14 143°; C13-C14-C15-N16 14° | 0.00
2: F1-C2-O5-C6 177°; C2-O5-C6-C7 -102°; C11-C12-C13-C14 147°; C13-C14-C15-N16 -167° | 1.40
3: F1-C2-O5-C6 178°; C2-O5-C6-C7 -100°; C11-C12-C13-C14 142°; C13-C14-C15-N16 16° | 1.63
4: F1-C2-O5-C6 -62°; C2-O5-C6-C7 -100°; C11-C12-C13-C14 144°; C13-C14-C15-N16 -167° | 2.11
5: F1-C2-O5-C6 -65°; C2-O5-C6-C7 -103°; C11-C12-C13-C14 101°; C13-C14-C15-N16 -14° | 3.54

FC(F)(F)O[C@@H]1CCCCC[C@H]1/C=C/c1nnsn1

1: F1-C2-O5-C6 177°; C2-O5-C6-C7 -101°; C11-C12-C13-C14 -124°; C13-C14-C15-N16 1° | 0.00
2: F1-C2-O5-C6 178°; C2-O5-C6-C7 -100°; C11-C12-C13-C14 13°; C13-C14-C15-N16 -177° | 3.26
3: F1-C2-O5-C6 -64°; C2-O5-C6-C7 -103°; C11-C12-C13-C14 -112°; C13-C14-C15-N16 -1° | 3.91
4: F1-C2-O5-C6 56°; C2-O5-C6-C7 -103°; C11-C12-C13-C14 7°; C13-C14-C15-N16 4° | 8.51
5: F1-C2-O5-C6 -48°; C2-O5-C6-C7 -74°; C11-C12-C13-C14 132°; C13-C14-C15-N16 -2° | 9.38

FC(F)(F)O[C@@H]1CCCCC[C@H]1/C=C\c1nnsn1

1: F1-C2-O5-C6 178°; C2-O5-C6-C7 -101°; C11-C12-C13-C14 -86°; C13-C14-C15-N16 -170° | 0.00
2: F1-C2-O5-C6 -62°; C2-O5-C6-C7 -100°; C11-C12-C13-C14 -88°; C13-C14-C15-N16 13° | 1.23
3: F1-C2-O5-C6 -64°; C2-O5-C6-C7 -99°; C11-C12-C13-C14 -87°; C13-C14-C15-N16 11° | 3.47
4: F1-C2-O5-C6 57°; C2-O5-C6-C7 -99°; C11-C12-C13-C14 -116°; C13-C14-C15-N16 -172° | 4.54
5: F1-C2-O5-C6 57°; C2-O5-C6-C7 -92°; C11-C12-C13-C14 -147°; C13-C14-C15-N16 169° | 5.74

CC[C@@H](N)C(=O)OCN

1: C1-C2-C3-N4 64°; C2-C3-N4-H16 -171°; C2-C3-C5-O6 -101°; C3-C5-O7-C8 -177°; C5-O7-C8-N9 72° | 0.00
2: C1-C2-C3-N4 -63°; C2-C3-N4-H16 76°; C2-C3-C5-O6 -113°; C3-C5-O7-C8 -178°; C5-O7-C8-N9 176° | 7.14